Reaction energies, calculated (gas phase, 298.15 K, ±0.6 kcal/mol)

reaction: type; heat of reaction (kcal/mol)
On1ccnn1 + ClCl = On1cc(Cl)nn1 + Cl: chlorination of the aromatic ring; -25.7
On1ccnn1 + ClCl = On1nncc1Cl + Cl: chlorination of the aromatic ring; -22.8
Sc1cnn[nH]1 + ClCl = Sc1[nH]nnc1Cl + Cl: chlorination of the aromatic ring; -25.4
Sc1cnn[nH]1 + O[N+](=O)[O-] = O=[N+]([O-])c1nn[nH]c1S + O: nitration of the aromatic ring with nitric acid; -25.2
[SiH3]n1ccnn1 + O[N+](=O)[O-] = O=[N+]([O-])c1cn([SiH3])nn1 + O: nitration of the aromatic ring with nitric acid; -23.8
[SiH3]n1ccnn1 + O[N+](=O)[O-] = O=[N+]([O-])c1cnnn1[SiH3] + O: nitration of the aromatic ring with nitric acid; -24.6
c1cn(C2CO2)nn1 + O[N+](=O)[O-] = O=[N+]([O-])c1cn(C2CO2)nn1 + O: nitration of the aromatic ring with nitric acid; -23.7
c1cn(C2CO2)nn1 + ClCl = ClC1OC1n1ccnn1 + Cl: chlorination of a saturated carbon; -28.9